Computed conformers of O=C(O)CCNC(=O)CB(O)O (gas phase, atoms numbered as in the SMILES, hydrogens last, ±0.1 kcal/mol):

conformer: shape | ΔE (kcal/mol)
1: O1-C2-O3-H13 1°; O1-C2-C4-C5 71°; C2-C4-C5-N6 -63°; C4-C5-N6-C7 -69°; C5-N6-C7-O8 -8°; hydrogen bond O12-H···O1 1.87 Å | 0.00
2: O1-C2-O3-H13 -1°; O1-C2-C4-C5 -61°; C2-C4-C5-N6 64°; C4-C5-N6-C7 71°; C5-N6-C7-O8 10°; hydrogen bond O12-H···O1 1.90 Å | 2.66
3: O1-C2-O3-H13 0°; O1-C2-C4-C5 142°; C2-C4-C5-N6 -54°; C4-C5-N6-C7 -74°; C5-N6-C7-O8 -13° | 2.90
4: O1-C2-O3-H13 0°; O1-C2-C4-C5 -102°; C2-C4-C5-N6 61°; C4-C5-N6-C7 72°; C5-N6-C7-O8 15° | 5.47